Calculated bonds broken and formed (isolated molecules, 298.15 K, bond dissociation enthalpies in kJ/mol, from a machine-learned potential, ±2 kJ/mol):

FCC=C=CCc1ccccc1 + ClCl → FCCl + ClC=C=CCc1ccccc1: ΔH -73.4 kJ/mol
  broken: C-C in FCC=C=CCc1ccccc1 337.4, Cl-Cl in ClCl 242.0
  formed: C-Cl in FCCl 355.1, C-Cl in ClC=C=CCc1ccccc1 297.7